Conformers of ONc1ccnc(C(F)F)c1 (computed, gas phase, atoms numbered as in the SMILES, hydrogens last, from a machine-learned potential, ±0.4 kJ/mol)

| conformer | shape | energy above the lowest (kJ/mol) |
| --- | --- | --- |
| 1 | H12-O1-N2-C3 122°; O1-N2-C3-C4 -23°; N6-C7-C8-F9 122° | 0.0 |
| 2 | H12-O1-N2-C3 -120°; O1-N2-C3-C4 -160°; N6-C7-C8-F9 -127° | 0.4 |
| 3 | H12-O1-N2-C3 59°; O1-N2-C3-C4 23°; N6-C7-C8-F9 -117° | 11.2 |